## Computed conformers (gas phase, atoms numbered as in the SMILES, hydrogens last, machine-learned potential, ±0.4 kJ/mol)

### C[S@](=O)C[C@](O)(C#N)[Si](C)(C)C

conformer: shape, ΔE (kJ/mol)
- 1: C1-S2-C4-C5 89°; S2-C4-C5-O6 61°; C4-C5-O6-H18 -57°; C4-C5-Si9-C10 -57°; hydrogen bond O6-H···O3 1.85 Å, 0.00
- 2: C1-S2-C4-C5 164°; S2-C4-C5-O6 -69°; C4-C5-O6-H18 47°; C4-C5-Si9-C10 46°; hydrogen bond O6-H···O3 1.90 Å, 8.36
- 3: C1-S2-C4-C5 -171°; S2-C4-C5-O6 179°; C4-C5-O6-H18 176°; C4-C5-Si9-C10 -160°, 17.25
- 4: C1-S2-C4-C5 -87°; S2-C4-C5-O6 65°; C4-C5-O6-H18 -179°; C4-C5-Si9-C10 67°, 21.87

### C[S@](=O)C[C@@](O)(C#N)[Si](C)(C)C

- 1: C1-S2-C4-C5 163°; S2-C4-C5-O6 -68°; C4-C5-O6-H18 47°; C4-C5-Si9-C10 57°; hydrogen bond O6-H···O3 1.88 Å, 0.00
- 2: C1-S2-C4-C5 97°; S2-C4-C5-O6 -49°; C4-C5-O6-H18 67°; C4-C5-Si9-C10 63°; hydrogen bond O6-H···O3 1.89 Å, 6.61
- 3: C1-S2-C4-C5 -97°; S2-C4-C5-O6 -59°; C4-C5-O6-H18 58°; C4-C5-Si9-C10 -63°, 15.66
- 4: C1-S2-C4-C5 -169°; S2-C4-C5-O6 72°; C4-C5-O6-H18 -177°; C4-C5-Si9-C10 -170°, 18.67

### C[S@](=O)C[C@](O)(C#N)c1cccs1

- 1: C1-S2-C4-C5 88°; S2-C4-C5-O6 57°; C4-C5-O6-H19 -51°; C4-C5-C9-C10 90°; hydrogen bond O6-H···O3 1.79 Å, 0.00
- 2: C1-S2-C4-C5 164°; S2-C4-C5-O6 -69°; C4-C5-O6-H19 44°; C4-C5-C9-C10 -117°; hydrogen bond O6-H···O3 1.83 Å, 2.37
- 3: C1-S2-C4-C5 87°; S2-C4-C5-O6 56°; C4-C5-O6-H19 -51°; C4-C5-C9-C10 -108°; hydrogen bond O6-H···O3 1.78 Å, 3.38
- 4: C1-S2-C4-C5 -162°; S2-C4-C5-O6 -175°; C4-C5-O6-H19 171°; C4-C5-C9-C10 107°, 17.41
- 5: C1-S2-C4-C5 -165°; S2-C4-C5-O6 -175°; C4-C5-O6-H19 169°; C4-C5-C9-C10 -71°, 23.10